# Computed enthalpies of isomers (isolated molecules, 298.15 K, from a machine-learned potential, ±0.013 eV)

## C12H23BO5S

| isomer | ΔH relative to the lowest isomer listed (eV) |
| --- | --- |
| CS(=O)(=O)[C@]12CCCOCC[C@@H]1CC[C@@H](B(O)O)C2 | 0.000 |
| CS(=O)(=O)[C@]12CCCOCC[C@H]1CC[C@H](B(O)O)C2 | 0.064 |
| CS(=O)(=O)[C@]12CCCOCC[C@@H]1CC[C@H](B(O)O)C2 | 0.120 |
| CS(=O)(=O)[C@]12CCCOCC[C@H]1CC[C@@H](B(O)O)C2 | 0.129 |

## C14H20N4O2S

| isomer | ΔH relative to the lowest isomer listed (eV) |
| --- | --- |
| CN[C@H]1C[C@@H]2[C@H]1NC[C@]2(/N=C/c1ccccc1)S(N)(=O)=O | 0.000 |
| CN[C@H]1C[C@H]2[C@H]1NC[C@]2(/N=C/c1ccccc1)S(N)(=O)=O | 1.031 |

## C10H12O2S

| isomer | ΔH relative to the lowest isomer listed (eV) |
| --- | --- |
| C=CO[C@H](/C=C/c1ccco1)SC | 0.000 |
| C=CO[C@H](/C=C\c1ccco1)SC | 0.048 |